**Calculated conformers (gas phase, atoms numbered as in the SMILES, hydrogens last, ±0.4 kJ/mol)**

**CC(=O)NC#CCc1ccncc1**

conformer,shape,energy above the lowest (kJ/mol)
1,C1-C2-N4-C5 0°; C6-C7-C8-C9 -81°,0.00
2,C1-C2-N4-C5 1°; C6-C7-C8-C9 92°,0.52
3,C1-C2-N4-C5 1°; C6-C7-C8-C9 93°,0.93
4,C1-C2-N4-C5 0°; C6-C7-C8-C9 86°,1.46
5,C1-C2-N4-C5 0°; C6-C7-C8-C9 90°,1.88

**C[Si](C)(C)[C@@H](CO)Cc1ccncc1**

conformer,shape,energy above the lowest (kJ/mol)
1,C1-Si2-C5-C6 39°; Si2-C5-C6-O7 59°; C5-C6-O7-H27 175°; Si2-C5-C8-C9 172°; C5-C8-C9-C10 -74°,0.00
2,C1-Si2-C5-C6 -78°; Si2-C5-C6-O7 -175°; C5-C6-O7-H27 180°; Si2-C5-C8-C9 62°; C5-C8-C9-C10 -117°,4.63
3,C1-Si2-C5-C6 -175°; Si2-C5-C6-O7 -176°; C5-C6-O7-H27 62°; Si2-C5-C8-C9 -68°; C5-C8-C9-C10 103°,4.89
4,C1-Si2-C5-C6 42°; Si2-C5-C6-O7 -173°; C5-C6-O7-H27 -75°; Si2-C5-C8-C9 60°; C5-C8-C9-C10 62°,7.30

**C[Si](C)(C)c1cn(/C=N/c2cnsn2)nn1**

conformer,shape,energy above the lowest (kJ/mol)
1,C1-Si2-C5-C6 119°; C6-N7-C8-N9 1°; C8-N9-C10-C11 -170°,0.00
2,C1-Si2-C5-C6 121°; C6-N7-C8-N9 179°; C8-N9-C10-C11 -175°,20.53
3,C1-Si2-C5-C6 180°; C6-N7-C8-N9 -179°; C8-N9-C10-C11 -173°,24.03